Computed tautomers (gas phase, 298.15 K, ±0.02 eV)

| tautomer A | tautomer B | ΔH (A to B) (eV) | ΔG (A to B) (eV) |
| --- | --- | --- | --- |
| C=Cc1ncccc1C(C)=O | C=Cc1ncccc1C(=C)O | 0.456 | 0.482 |
| C=Cc1ncccc1O | C=CC1=NC=CCC1=O | 0.871 | 0.836 |
| 2-(2-oxopropyl)pyridine, CC(=O)Cc1ccccn1 | CC(O)=Cc1ccccn1 | -0.089 | -0.034 |
| 2-(2-oxopropyl)pyridine, CC(=O)Cc1ccccn1 | C=C(O)Cc1ccccn1 | 0.392 | 0.439 |
| 2-(2-oxopropyl)pyridine, CC(=O)Cc1ccccn1 | C=C(O)C=C1C=CC=CN1 | 1.106 | 1.139 |
| 2-(2-oxopropyl)pyridine, CC(=O)Cc1ccccn1 | CC(=O)C=C1C=CC=CN1 | 0.100 | 0.132 |
| CC(=O)Cc1cccnc1Cc1ccccc1 | CC(=O)C=C1CC=CN=C1Cc1ccccc1 | 1.228 | 1.202 |
| CC(=O)Cc1cccnc1Cc1ccccc1 | CC(=O)CC1=CC=CNC1=Cc1ccccc1 | 0.766 | 0.744 |
| CC(=O)Cc1cccnc1Cc1ccccc1 | CC(=O)C=C1CC=CNC1=Cc1ccccc1 | 1.295 | 1.248 |
| CC(=O)Cc1cccnc1Cc1ccccc1 | CC(O)=Cc1cccnc1Cc1ccccc1 | 0.365 | 0.359 |
| CC(=O)Cc1cccnc1Cl | CC(O)=Cc1cccnc1Cl | 0.339 | 0.356 |
| CC(=O)Cc1cccnc1Cl | C=C(O)Cc1cccnc1Cl | 0.501 | 0.523 |
| CC(=O)Cc1ncccc1O | CC(=O)C=C1NC=CC=C1O | 0.317 | 0.306 |
| CC(=O)Cc1ncccc1O | C=C(O)Cc1ncccc1O | 0.587 | 0.597 |
| CC(=O)Cc1ncccc1O | C=C(O)C=C1NC=CC=C1O | 1.299 | 1.294 |
| CC(=O)Cc1ncccc1O | C=C(O)CC1=NC=CCC1=O | 1.508 | 1.487 |
| 3-acetamidopyridine, CC(=O)Nc1cccnc1 | C=C(O)Nc1cccnc1 | 1.058 | 1.084 |
| 3-acetamidopyridine, CC(=O)Nc1cccnc1 | CC(O)=Nc1cccnc1 | 0.430 | 0.453 |
| CC(=O)Nc1cccnc1-c1ccc(Cl)cc1 | CC(O)=Nc1cccnc1-c1ccc(Cl)cc1 | 0.439 | 0.465 |
| CC(=O)Nc1cccnc1-c1ccc(Cl)cc1 | C=C(O)Nc1cccnc1-c1ccc(Cl)cc1 | 1.036 | 1.071 |
| CC(=O)Nc1cccnc1C#N | CC(O)=Nc1cccnc1C#N | 0.452 | 0.486 |
| CC(=O)Nc1cccnc1C#N | C=C(O)Nc1cccnc1C#N | 1.076 | 1.103 |
| CC(=O)Nc1cccnc1F | CC(O)=Nc1cccnc1F | 0.476 | 0.510 |
| CC(=O)Nc1cccnc1F | C=C(O)Nc1cccnc1F | 1.085 | 1.112 |
| CC(=O)Nc1cccnc1N | CC(O)=Nc1cccnc1N | 0.415 | 0.403 |
| CC(=O)Nc1cccnc1N | CC(=O)Nc1ccc[nH]c1=N | 0.422 | 0.409 |
| CC(=O)Nc1cccnc1N | C=C(O)Nc1cccnc1N | 1.062 | 1.066 |
| CC(=O)Nc1cccnc1N | CC(O)=Nc1ccc[nH]c1=N | 0.904 | 0.928 |
| CC(=O)Nc1cccnc1N[N+](=O)[O-] | CC(=O)Nc1ccc[nH]c1=N[N+](=O)[O-] | -0.079 | -0.060 |
| CC(=O)Nc1cccnc1N[N+](=O)[O-] | C=C(O)Nc1ccc[nH]c1=N[N+](=O)[O-] | 1.039 | 1.085 |
| CC(=O)Nc1cccnc1N[N+](=O)[O-] | C=C(O)Nc1cccnc1N[N+](=O)[O-] | 1.070 | 1.105 |
| CC(=O)Nc1cccnc1N[N+](=O)[O-] | CC(O)=Nc1cccnc1N[N+](=O)[O-] | 0.491 | 0.518 |